Enthalpies of homolysis (calculated, gas phase, 298.15 K, some bonds left out, from a machine-learned potential, ±0.6 kcal/mol)

**C[Si](C)(C)CC(=O)OO[N+](=O)[O-]**

bond: radicals formed, enthalpy of homolysis (kcal/mol)
C-Si: methyl radical ([CH3]) + C[Si](C)CC(=O)OO[N+](=O)[O-], 94.8
C-Si: C[Si](C)C + [CH2]C(=O)OO[N+](=O)[O-], 92.6
O-O: C[Si](C)(C)CC([O])=O + [O][N+](=O)[O-], 30.9
C-H: C[Si](C)(C)[CH]C(=O)OO[N+](=O)[O-] + hydrogen atom ([H]), 97.7
N-O: C[Si](C)(C)CC(=O)O[O] + O=[N+][O-], 29.2

**N#Cc1ccc(CC(=O)OO[N+](=O)[O-])cc1**

C-C: [C]#N + O=C(Cc1cc[c]cc1)OO[N+](=O)[O-], 133.3
C-C: N#Cc1cc[c]cc1 + [CH2]C(=O)OO[N+](=O)[O-], 98.5
O-O: N#Cc1ccc(CC([O])=O)cc1 + [O][N+](=O)[O-], 30.3
C-H: N#Cc1[c]cc(CC(=O)OO[N+](=O)[O-])cc1 + hydrogen atom ([H]), 114.8
C-H: N#Cc1c[c]c(CC(=O)OO[N+](=O)[O-])cc1 + hydrogen atom ([H]), 113.8
C-H: N#Cc1ccc([CH]C(=O)OO[N+](=O)[O-])cc1 + hydrogen atom ([H]), 84.4
N-O: N#Cc1ccc(CC(=O)O[O])cc1 + O=[N+][O-], 29.0